Geometry and vibrations (computed, isolated molecules, Å, at the energy minimum)

C[C@@H]1C[N@@]1C1CCC1, C7H13N:

Harmonic vibrations (cm^-1): 67, 127, 143, 204, 245, 341, 381, 440, 480, 618, 750, 783, 812, 876, 902, 918, 932, 957, 968, 1016, 1035, 1085, 1104, 1110, 1139, 1151, 1193, 1204, 1228, 1253, 1257, 1262, 1276, 1280, 1300, 1393, 1405, 1450, 1480, 1491, 1494, 1503, 1515, 1518, 2956, 3039, 3066, 3068, 3073, 3109, 3112, 3113, 3120, 3127, 3132, 3139, 3206
Zero-point energy: 119.2 kcal/mol
Entropy at 298.15 K (vibrations below 60 cm^-1 counted as 60): 371.4 J/(mol K)
Rotational constants (GHz): 5.019, 1.197, 1.046

21
C[C@@H]1C[N@@]1C1CCC1
H -0.7290 2.5495 -1.0155
C -0.9895 1.6507 -0.4740
H 0.2274 -2.4175 0.5830
H 0.9139 -1.5569 2.8501
H -0.4356 1.0668 -3.0790
C 1.5024 -1.1850 2.0132
H -0.8419 -0.2563 1.2335
H -1.9390 -0.2925 -0.7572
H 0.9004 0.9436 2.5545
H -0.8722 -0.6425 -3.0625
C -1.2405 0.3969 -1.2224
H -1.5190 1.8018 0.4591
C 0.1304 -0.1572 0.7291
H 1.5693 -1.5057 -0.1506
C 1.2059 0.3054 1.7284
H 2.0259 0.7733 1.1853
H -2.1373 0.5875 -3.1605
H 2.5402 -1.4749 2.1528
C 0.8396 -1.5214 0.6578
C -1.1697 0.3481 -2.7197
N 0.0183 0.5863 -0.5055

C[C@@H]1C[N@@]1CC(=O)O, C5H9NO2:

Harmonic vibrations (cm^-1): 67, 74, 140, 211, 299, 317, 397, 433, 506, 577, 648, 766, 787, 846, 886, 899, 979, 1018, 1056, 1101, 1116, 1141, 1194, 1208, 1250, 1255, 1300, 1353, 1406, 1419, 1451, 1480, 1496, 1506, 1520, 1850, 3029, 3043, 3089, 3120, 3122, 3124, 3139, 3219, 3601
Zero-point energy: 89.3 kcal/mol
Entropy at 298.15 K (vibrations below 60 cm^-1 counted as 60): 374.2 J/(mol K)
Rotational constants (GHz): 4.079, 1.259, 1.094

17
C[C@@H]1C[N@@]1CC(=O)O
C 1.2201 0.6876 -0.9187
H 1.0187 0.4176 1.2376
H -0.7871 2.4136 -0.2681
O -2.1037 -1.4326 0.0793
H 0.2481 2.8599 1.0936
C -0.3389 2.0533 0.6561
H -1.8341 -0.6271 -0.3967
H 1.0921 1.4306 -1.6929
H -1.1387 1.7974 1.3502
C 0.2684 -1.5012 -0.3035
N 0.0280 -0.1009 -0.6097
H 1.0962 -1.6652 0.3920
C -0.9819 -2.1347 0.2875
O -0.9728 -3.1833 0.8673
H 0.4946 -2.0354 -1.2277
H 2.1647 0.1594 -0.9252
C 0.5263 0.8612 0.3788

C[C@@H]1C[N@@]1F, C3H6FN:

Harmonic vibrations (cm^-1): 189, 255, 317, 430, 478, 760, 791, 885, 909, 1007, 1046, 1108, 1124, 1166, 1207, 1248, 1401, 1438, 1486, 1500, 1507, 3048, 3126, 3133, 3150, 3190, 3256
Zero-point energy: 56.0 kcal/mol
Entropy at 298.15 K (vibrations below 60 cm^-1 counted as 60): 302.1 J/(mol K)
Rotational constants (GHz): 11.377, 3.737, 3.228

11
C[C@@H]1C[N@@]1F
H -0.3024 -1.3693 -0.5227
H 0.2609 0.6921 1.7095
H 1.0399 -0.8914 1.6547
C 0.1391 -0.3403 1.3878
H -0.7039 -0.7701 1.9255
N -0.9320 0.6726 -0.6416
C -0.0878 -0.4022 -0.0917
C 0.4933 0.5925 -1.0175
F -1.6679 0.1091 -1.7313
H 0.6769 0.2944 -2.0370
H 1.0838 1.4125 -0.6358

C[C@@H]1C[N@]1F, C3H6FN:

Harmonic vibrations (cm^-1): 174, 267, 309, 481, 538, 733, 766, 885, 921, 978, 1046, 1110, 1125, 1190, 1208, 1257, 1404, 1436, 1489, 1502, 1508, 3056, 3127, 3150, 3153, 3169, 3251
Zero-point energy: 56.1 kcal/mol
Entropy at 298.15 K (vibrations below 60 cm^-1 counted as 60): 301.1 J/(mol K)
Rotational constants (GHz): 7.529, 5.310, 3.810

11
C[C@@H]1C[N@]1F
H 1.3579 -1.2413 -1.4167
N -0.1765 0.2688 -1.4097
C 0.9843 -0.4253 -0.8176
H 1.7216 0.2309 -0.3807
F -0.0430 1.6534 -1.0788
H 0.0531 1.0810 1.2618
H -0.9349 -1.3724 -0.3279
C -0.5927 0.2165 1.1463
H -0.4119 -0.4671 1.9741
H -1.6278 0.5492 1.1965
C -0.3300 -0.4938 -0.1472

C[C@@H]1C[N@@]1P(C)C, C5H12NP:

Harmonic vibrations (cm^-1): 48, 118, 175, 184, 203, 209, 253, 292, 340, 381, 421, 656, 703, 727, 784, 826, 873, 892, 911, 921, 966, 1012, 1059, 1107, 1129, 1179, 1194, 1268, 1309, 1323, 1403, 1444, 1458, 1466, 1468, 1482, 1492, 1503, 1513, 3030, 3031, 3039, 3105, 3106, 3112, 3124, 3125, 3126, 3127, 3132, 3203
Zero-point energy: 102.9 kcal/mol
Entropy at 298.15 K (vibrations below 60 cm^-1 counted as 60): 392.4 J/(mol K)
Rotational constants (GHz): 3.862, 1.445, 1.191

19
C[C@@H]1C[N@@]1P(C)C
C 1.4741 -0.0179 -0.6136
H 1.6227 1.0287 -0.8649
N 0.2740 -0.3184 0.1814
H 1.9394 -1.3361 1.1043
H -2.7549 1.5857 -0.5496
H -2.4779 0.9354 2.2336
H 1.8504 0.4518 1.5062
H 1.2293 -0.8305 -2.5825
C 1.6038 -0.3490 0.8182
H -1.4614 1.2123 -1.6895
P -0.6960 1.0603 0.6045
H -2.0490 -0.6875 1.6328
H -1.0174 0.1386 2.8208
H -2.2815 -0.1098 -0.8301
H 2.8766 -0.9316 -1.9515
H 1.6199 -2.0182 -1.3372
C -1.9187 0.9147 -0.7467
C -1.6557 0.2785 1.9494
C 1.8222 -1.0071 -1.6855